# Computed electron affinities of radicals (gas phase, 298.15 K, ±2 kJ/mol)

{"radical": "CC(C[S])OO", "anion": "CC(C[S-])OO", "electron_affinity_kj_per_mol": 250}
{"radical": "[C]#CCC1CC1c1ccc(Cl)cc1", "anion": "[C-]#CCC1CC1c1ccc(Cl)cc1", "electron_affinity_kj_per_mol": 313}